**Conformers (calculated, isolated molecules, atoms numbered as in the SMILES, hydrogens last, from a machine-learned potential, ±0.4 kJ/mol)**

CC[C@H]1CC[C@@H](N)C1

conformer,shape,relative energy (kJ/mol)
1,C1-C2-C3-C4 62°; C5-C6-N7-H20 -67°,0.00
2,C1-C2-C3-C4 64°; C5-C6-N7-H20 -63°,1.96
3,C1-C2-C3-C4 179°; C5-C6-N7-H20 179°,2.01
4,C1-C2-C3-C4 179°; C5-C6-N7-H20 179°,2.14
5,C1-C2-C3-C4 64°; C5-C6-N7-H20 -61°,2.58

CS(=O)(=O)/C=N\C(=O)CO

conformer,shape,relative energy (kJ/mol)
1,C1-S2-C5-N6 -81°; C5-N6-C7-O8 84°; N6-C7-C9-O10 32°; C7-C9-O10-H17 65°; hydrogen bond O10-H···O3 2.06 Å,0.00
2,C1-S2-C5-N6 83°; C5-N6-C7-O8 -78°; N6-C7-C9-O10 174°; C7-C9-O10-H17 4°; hydrogen bond O10-H···O8 2.09 Å,4.07
3,C1-S2-C5-N6 -85°; C5-N6-C7-O8 80°; N6-C7-C9-O10 7°; C7-C9-O10-H17 -69°,13.77
4,C1-S2-C5-N6 -113°; C5-N6-C7-O8 -104°; N6-C7-C9-O10 -13°; C7-C9-O10-H17 81°,16.74

17
CS(=O)(=O)/C=N\C(=O)CO conformer 1, 0.00 kJ/mol
C 1.593 -1.755 0.253
S -0.150 -1.544 0.137
O -0.570 -0.706 1.231
O -0.777 -2.807 -0.099
C -0.358 -0.563 -1.369
N -0.202 0.682 -1.412
C 0.247 1.461 -0.321
O 1.427 1.582 -0.097
C -0.836 2.229 0.410
O -2.082 1.588 0.420
H 1.935 -2.304 -0.620
H 1.762 -2.335 1.158
H 2.054 -0.772 0.320
H -0.663 -1.139 -2.239
H -0.962 3.181 -0.105
H -0.445 2.428 1.410
H -1.974 0.773 0.923

17
CS(=O)(=O)/C=N\C(=O)CO conformer 2, 4.07 kJ/mol
C -0.384 -2.293 -0.697
S -0.100 -1.510 0.854
O -1.141 -0.554 1.086
O 0.234 -2.500 1.831
C 1.417 -0.564 0.566
N 1.451 0.576 0.035
C 0.319 1.222 -0.502
O -0.128 0.916 -1.582
C -0.181 2.401 0.288
O -1.208 3.058 -0.396
H -0.552 -1.521 -1.444
H -1.270 -2.909 -0.557
H 0.474 -2.914 -0.939
H 2.321 -1.049 0.924
H 0.660 3.077 0.462
H -0.524 2.027 1.257
H -1.389 2.538 -1.188

17
CS(=O)(=O)/C=N\C(=O)CO conformer 3, 13.77 kJ/mol
C -2.308 -0.004 1.035
S -1.519 0.503 -0.457
O -0.582 1.540 -0.143
O -2.503 0.670 -1.482
C -0.549 -0.952 -0.920
N 0.603 -1.189 -0.476
C 1.231 -0.411 0.526
O 0.958 -0.557 1.691
C 2.361 0.471 0.036
O 2.510 0.500 -1.360
H -1.536 -0.227 1.768
H -2.917 0.842 1.347
H -2.936 -0.867 0.828
H -1.027 -1.600 -1.650
H 2.117 1.480 0.358
H 3.269 0.155 0.556
H 2.830 -0.354 -1.656

17
CS(=O)(=O)/C=N\C(=O)CO conformer 4, 16.74 kJ/mol
C -0.085 -1.382 1.783
S -1.023 0.026 1.290
O -0.158 1.167 1.274
O -2.262 0.037 2.006
C -1.415 -0.373 -0.425
N -0.970 0.246 -1.423
C -0.079 1.347 -1.385
O -0.454 2.469 -1.579
C 1.395 0.983 -1.283
O 1.645 -0.367 -0.946
H 0.170 -1.213 2.827
H -0.703 -2.272 1.689
H 0.806 -1.429 1.164
H -2.101 -1.209 -0.543
H 1.801 1.601 -0.488
H 1.871 1.269 -2.222
H 1.562 -0.898 -1.740

COCOc1ccc(Cl)cc1CNc1n[nH]c(N(C)C)n1

conformer,shape,relative energy (kJ/mol)
1,C1-O2-C3-O4 -65°; O2-C3-O4-C5 -75°; C3-O4-C5-C6 14°; C10-C11-C12-N13 -1°; C11-C12-N13-C14 -70°,0.00
2,C1-O2-C3-O4 -64°; O2-C3-O4-C5 -72°; C3-O4-C5-C6 10°; C10-C11-C12-N13 1°; C11-C12-N13-C14 87°,1.76
3,C1-O2-C3-O4 60°; O2-C3-O4-C5 61°; C3-O4-C5-C6 16°; C10-C11-C12-N13 -30°; C11-C12-N13-C14 -78°,4.66
4,C1-O2-C3-O4 -64°; O2-C3-O4-C5 -74°; C3-O4-C5-C6 13°; C10-C11-C12-N13 -99°; C11-C12-N13-C14 -177°,5.26
5,C1-O2-C3-O4 177°; O2-C3-O4-C5 78°; C3-O4-C5-C6 -13°; C10-C11-C12-N13 -108°; C11-C12-N13-C14 62°,9.32

CSCC#CCCN

conformer,shape,relative energy (kJ/mol)
1,C1-S2-C3-C4 -61°; C5-C6-C7-N8 59°; C6-C7-N8-H18 -67°,0.00
2,C1-S2-C3-C4 -61°; C5-C6-C7-N8 60°; C6-C7-N8-H18 62°,1.59
3,C1-S2-C3-C4 61°; C5-C6-C7-N8 59°; C6-C7-N8-H18 -57°,2.81
4,C1-S2-C3-C4 -61°; C5-C6-C7-N8 -63°; C6-C7-N8-H18 62°,3.10
5,C1-S2-C3-C4 61°; C5-C6-C7-N8 179°; C6-C7-N8-H18 -70°,5.64

19
CSCC#CCCN conformer 1, 0.00 kJ/mol
C 1.320 -0.805 -2.307
S 2.105 0.748 -1.851
C 2.474 0.380 -0.112
C 1.271 0.105 0.661
C 0.237 -0.156 1.225
C -1.074 -0.413 1.819
C -2.125 0.538 1.251
N -2.202 0.379 -0.197
H 1.014 -0.708 -3.346
H 2.021 -1.633 -2.218
H 0.444 -0.988 -1.688
H 3.165 -0.461 -0.063
H 2.992 1.260 0.267
H -1.371 -1.439 1.602
H -1.021 -0.300 2.903
H -3.094 0.279 1.677
H -1.884 1.559 1.567
H -1.334 0.696 -0.615
H -2.937 0.960 -0.576

19
CSCC#CCCN conformer 2, 1.59 kJ/mol
C 2.159 -2.093 0.514
S 2.836 -0.479 0.925
C 1.462 0.144 1.934
C 0.209 0.231 1.198
C -0.821 0.258 0.568
C -2.023 0.366 -0.257
C -1.867 1.454 -1.331
N -0.770 1.257 -2.263
H 1.226 -1.983 -0.035
H 1.995 -2.684 1.413
H 2.891 -2.595 -0.114
H 1.348 -0.492 2.812
H 1.777 1.130 2.276
H -2.885 0.590 0.374
H -2.218 -0.594 -0.740
H -1.723 2.414 -0.836
H -2.795 1.519 -1.899
H -0.901 0.399 -2.784
H 0.100 1.159 -1.754

19
CSCC#CCCN conformer 3, 2.81 kJ/mol
C 0.899 -2.424 -2.173
S 1.688 -0.865 -2.594
C 0.289 0.247 -2.278
C -0.179 0.210 -0.899
C -0.573 0.125 0.240
C -1.000 0.091 1.637
C -0.113 0.979 2.523
N -0.073 2.384 2.156
H 1.643 -3.204 -2.316
H 0.576 -2.418 -1.134
H 0.050 -2.617 -2.827
H 0.648 1.242 -2.536
H -0.523 -0.001 -2.962
H -2.036 0.429 1.706
H -0.973 -0.937 2.004
H 0.905 0.593 2.499
H -0.463 0.902 3.553
H 0.233 2.476 1.196
H -0.999 2.788 2.206

19
CSCC#CCCN conformer 4, 3.10 kJ/mol
C 2.529 -0.249 2.238
S 2.300 1.529 2.096
C 0.541 1.548 1.655
C 0.253 0.857 0.404
C 0.062 0.257 -0.626
C -0.237 -0.449 -1.873
C -1.733 -0.455 -2.173
N -2.439 -1.187 -1.128
H 2.283 -0.738 1.298
H 3.580 -0.414 2.466
H 1.920 -0.656 3.043
H -0.034 1.111 2.472
H 0.271 2.601 1.585
H 0.300 0.026 -2.695
H 0.110 -1.480 -1.798
H -1.894 -0.969 -3.120
H -2.072 0.580 -2.292
H -2.308 -0.716 -0.241
H -3.433 -1.194 -1.312